Computed bond strengths (isolated molecules, 298.15 K, some bonds left out, machine-learned potential, ±0.6 kcal/mol)

COOCC(=O)NCCN:

{"bond": "N-H", "radicals_formed": "COOCC(=O)[N]CCN + [H] (hydrogen atom)", "bond_dissociation_enthalpy_kcal_per_mol": 111.3}
{"bond": "C-N", "radicals_formed": "COOCC([NH])=O + [CH2]CN", "bond_dissociation_enthalpy_kcal_per_mol": 101.3}
{"bond": "N-H", "radicals_formed": "COOCC(=O)NCC[NH] + [H] (hydrogen atom)", "bond_dissociation_enthalpy_kcal_per_mol": 100.8}
{"bond": "C-N", "radicals_formed": "COOC[C]=O + [NH]CCN", "bond_dissociation_enthalpy_kcal_per_mol": 99.3}
{"bond": "C-H", "radicals_formed": "COOCC(=O)NC[CH]N + [H] (hydrogen atom)", "bond_dissociation_enthalpy_kcal_per_mol": 93.0}
{"bond": "C-H", "radicals_formed": "COOCC(=O)N[CH]CN + [H] (hydrogen atom)", "bond_dissociation_enthalpy_kcal_per_mol": 92.6}
{"bond": "C-N", "radicals_formed": "[CH2]CNC(=O)COOC + [NH2] (amino radical)", "bond_dissociation_enthalpy_kcal_per_mol": 87.6}
{"bond": "C-C", "radicals_formed": "[CH2]NC(=O)COOC + [CH2]N", "bond_dissociation_enthalpy_kcal_per_mol": 77.4}
{"bond": "C-O", "radicals_formed": "[CH3] (methyl radical) + NCCNC(=O)CO[O]", "bond_dissociation_enthalpy_kcal_per_mol": 69.6}
{"bond": "C-O", "radicals_formed": "CO[O] + [CH2]C(=O)NCCN", "bond_dissociation_enthalpy_kcal_per_mol": 65.7}
{"bond": "O-O", "radicals_formed": "C[O] (methoxy radical) + NCCNC(=O)C[O]", "bond_dissociation_enthalpy_kcal_per_mol": 38.0}

N#CCCC(=N)OCC(=O)O:

{"bond": "C-C", "radicals_formed": "[C]#N + [CH2]CC(=N)OCC(=O)O", "bond_dissociation_enthalpy_kcal_per_mol": 120.7}
{"bond": "O-H", "radicals_formed": "N#CCCC(=N)OCC([O])=O + [H] (hydrogen atom)", "bond_dissociation_enthalpy_kcal_per_mol": 111.6}
{"bond": "C-O", "radicals_formed": "N#CCCC(=N)OC[C]=O + [OH] (hydroxyl radical)", "bond_dissociation_enthalpy_kcal_per_mol": 109.7}
{"bond": "C-H", "radicals_formed": "N#CC[CH]C(=N)OCC(=O)O + [H] (hydrogen atom)", "bond_dissociation_enthalpy_kcal_per_mol": 100.3}
{"bond": "N-H", "radicals_formed": "[N]=C(CCC#N)OCC(=O)O + [H] (hydrogen atom)", "bond_dissociation_enthalpy_kcal_per_mol": 99.9}
{"bond": "C-O", "radicals_formed": "N#CCC[C]=N + [O]CC(=O)O", "bond_dissociation_enthalpy_kcal_per_mol": 99.2}
{"bond": "C-C", "radicals_formed": "[CH2]CC#N + N=[C]OCC(=O)O", "bond_dissociation_enthalpy_kcal_per_mol": 97.1}
{"bond": "C-H", "radicals_formed": "N#C[CH]CC(=N)OCC(=O)O + [H] (hydrogen atom)", "bond_dissociation_enthalpy_kcal_per_mol": 93.7}
{"bond": "C-H", "radicals_formed": "N#CCCC(=N)O[CH]C(=O)O + [H] (hydrogen atom)", "bond_dissociation_enthalpy_kcal_per_mol": 93.6}
{"bond": "C-C", "radicals_formed": "[CH2]OC(=N)CCC#N + O=[C]O", "bond_dissociation_enthalpy_kcal_per_mol": 91.1}
{"bond": "C-C", "radicals_formed": "[CH2]C#N + [CH2]C(=N)OCC(=O)O", "bond_dissociation_enthalpy_kcal_per_mol": 77.9}
{"bond": "C-O", "radicals_formed": "N#CCCC(=N)[O] + [CH2]C(=O)O", "bond_dissociation_enthalpy_kcal_per_mol": 76.4}

O=C(O)CCCC(Br)c1ccccc1:

{"bond": "C-H", "radicals_formed": "O=C(O)CCCC(Br)c1cc[c]cc1 + [H] (hydrogen atom)", "bond_dissociation_enthalpy_kcal_per_mol": 112.9}
{"bond": "C-H", "radicals_formed": "O=C(O)CCCC(Br)c1c[c]ccc1 + [H] (hydrogen atom)", "bond_dissociation_enthalpy_kcal_per_mol": 112.7}
{"bond": "C-H", "radicals_formed": "O=C(O)CCCC(Br)c1[c]cccc1 + [H] (hydrogen atom)", "bond_dissociation_enthalpy_kcal_per_mol": 112.6}
{"bond": "O-H", "radicals_formed": "[O]C(=O)CCCC(Br)c1ccccc1 + [H] (hydrogen atom)", "bond_dissociation_enthalpy_kcal_per_mol": 109.9}
{"bond": "C-O", "radicals_formed": "O=[C]CCCC(Br)c1ccccc1 + [OH] (hydroxyl radical)", "bond_dissociation_enthalpy_kcal_per_mol": 109.7}
{"bond": "C-C", "radicals_formed": "O=C(O)CCC[CH]Br + [c]1ccccc1 (phenyl radical)", "bond_dissociation_enthalpy_kcal_per_mol": 101.5}
{"bond": "C-H", "radicals_formed": "O=C(O)C[CH]CC(Br)c1ccccc1 + [H] (hydrogen atom)", "bond_dissociation_enthalpy_kcal_per_mol": 99.8}
{"bond": "C-H", "radicals_formed": "O=C(O)CC[CH]C(Br)c1ccccc1 + [H] (hydrogen atom)", "bond_dissociation_enthalpy_kcal_per_mol": 95.6}
{"bond": "C-H", "radicals_formed": "O=C(O)[CH]CCC(Br)c1ccccc1 + [H] (hydrogen atom)", "bond_dissociation_enthalpy_kcal_per_mol": 94.3}
{"bond": "C-C", "radicals_formed": "O=[C]O + [CH2]CCC(Br)c1ccccc1", "bond_dissociation_enthalpy_kcal_per_mol": 93.0}
{"bond": "C-C", "radicals_formed": "[CH2]CC(=O)O + [CH2]C(Br)c1ccccc1", "bond_dissociation_enthalpy_kcal_per_mol": 88.0}
{"bond": "C-H", "radicals_formed": "O=C(O)CCC[C](Br)c1ccccc1 + [H] (hydrogen atom)", "bond_dissociation_enthalpy_kcal_per_mol": 86.6}
{"bond": "C-C", "radicals_formed": "[CH2]C(=O)O + [CH2]CC(Br)c1ccccc1", "bond_dissociation_enthalpy_kcal_per_mol": 86.4}
{"bond": "C-C", "radicals_formed": "[CH2]CCC(=O)O + Br[CH]c1ccccc1", "bond_dissociation_enthalpy_kcal_per_mol": 78.6}
{"bond": "C-Br", "radicals_formed": "O=C(O)CCC[CH]c1ccccc1 + [Br] (bromine atom)", "bond_dissociation_enthalpy_kcal_per_mol": 59.5}

C(=Nc1cccc2cnncc12)C1CCCC1:

{"bond": "C-H", "radicals_formed": "[c]1ccc(N=CC2CCCC2)c2cnncc12 + [H] (hydrogen atom)", "bond_dissociation_enthalpy_kcal_per_mol": 114.2}
{"bond": "C-H", "radicals_formed": "[c]1ccc2cnncc2c1N=CC1CCCC1 + [H] (hydrogen atom)", "bond_dissociation_enthalpy_kcal_per_mol": 113.6}
{"bond": "C-H", "radicals_formed": "[c]1cc(N=CC2CCCC2)c2cnncc2c1 + [H] (hydrogen atom)", "bond_dissociation_enthalpy_kcal_per_mol": 112.5}
{"bond": "C-H", "radicals_formed": "[c]1nncc2cccc(N=CC3CCCC3)c12 + [H] (hydrogen atom)", "bond_dissociation_enthalpy_kcal_per_mol": 107.8}
{"bond": "C-H", "radicals_formed": "[c]1nncc2c(N=CC3CCCC3)cccc12 + [H] (hydrogen atom)", "bond_dissociation_enthalpy_kcal_per_mol": 106.9}
{"bond": "C-H", "radicals_formed": "[C](=Nc1cccc2cnncc12)C1CCCC1 + [H] (hydrogen atom)", "bond_dissociation_enthalpy_kcal_per_mol": 97.9}
{"bond": "C-H", "radicals_formed": "[CH]1CCCC1C=Nc1cccc2cnncc12 + [H] (hydrogen atom)", "bond_dissociation_enthalpy_kcal_per_mol": 96.5}
{"bond": "C-H", "radicals_formed": "[CH]1CCC(C=Nc2cccc3cnncc23)C1 + [H] (hydrogen atom)", "bond_dissociation_enthalpy_kcal_per_mol": 96.4}
{"bond": "C-N", "radicals_formed": "[N]=CC1CCCC1 + [c]1cccc2cnncc12", "bond_dissociation_enthalpy_kcal_per_mol": 92.7}
{"bond": "C-C", "radicals_formed": "[CH]=Nc1cccc2cnncc12 + [CH]1CCCC1", "bond_dissociation_enthalpy_kcal_per_mol": 89.5}
{"bond": "C-H", "radicals_formed": "C(=Nc1cccc2cnncc12)[C]1CCCC1 + [H] (hydrogen atom)", "bond_dissociation_enthalpy_kcal_per_mol": 80.1}

CCOc1cc(CN)oc1S(=O)(=O)Nc1nc(S(N)(=O)=O)n[nH]1:

{"bond": "C-H", "radicals_formed": "CCOc1[c]c(CN)oc1S(=O)(=O)Nc1nc(S(N)(=O)=O)n[nH]1 + [H] (hydrogen atom)", "bond_dissociation_enthalpy_kcal_per_mol": 120.7}
{"bond": "C-N", "radicals_formed": "CCOc1cc(CN)oc1S([NH])(=O)=O + NS(=O)(=O)c1n[c][nH]n1", "bond_dissociation_enthalpy_kcal_per_mol": 117.3}
{"bond": "N-H", "radicals_formed": "CCOc1cc(CN)oc1S(=O)(=O)Nc1nc(S([NH])(=O)=O)n[nH]1 + [H] (hydrogen atom)", "bond_dissociation_enthalpy_kcal_per_mol": 107.4}
{"bond": "C-O", "radicals_formed": "CC[O] + NCc1c[c]c(S(=O)(=O)Nc2nc(S(N)(=O)=O)n[nH]2)o1", "bond_dissociation_enthalpy_kcal_per_mol": 106.2}
{"bond": "C-C", "radicals_formed": "CCOc1c[c]oc1S(=O)(=O)Nc1nc(S(N)(=O)=O)n[nH]1 + [CH2]N", "bond_dissociation_enthalpy_kcal_per_mol": 105.9}
{"bond": "N-H", "radicals_formed": "CCOc1cc(CN)oc1S(=O)(=O)NC1=NC(S(N)(=O)=O)=N[N]1 + [H] (hydrogen atom)", "bond_dissociation_enthalpy_kcal_per_mol": 105.5}
{"bond": "C-H", "radicals_formed": "[CH2]COc1cc(CN)oc1S(=O)(=O)Nc1nc(S(N)(=O)=O)n[nH]1 + [H] (hydrogen atom)", "bond_dissociation_enthalpy_kcal_per_mol": 103.2}
{"bond": "N-H", "radicals_formed": "CCOc1cc(C[NH])oc1S(=O)(=O)Nc1nc(S(N)(=O)=O)n[nH]1 + [H] (hydrogen atom)", "bond_dissociation_enthalpy_kcal_per_mol": 101.9}
{"bond": "C-H", "radicals_formed": "C[CH]Oc1cc(CN)oc1S(=O)(=O)Nc1nc(S(N)(=O)=O)n[nH]1 + [H] (hydrogen atom)", "bond_dissociation_enthalpy_kcal_per_mol": 97.4}
{"bond": "N-H", "radicals_formed": "CCOc1cc(CN)oc1S(=O)(=O)[N]c1nc(S(N)(=O)=O)n[nH]1 + [H] (hydrogen atom)", "bond_dissociation_enthalpy_kcal_per_mol": 94.3}
{"bond": "C-S", "radicals_formed": "CCOc1[c]oc(CN)c1 + NS(=O)(=O)c1n[nH]c(N[S](=O)=O)n1", "bond_dissociation_enthalpy_kcal_per_mol": 93.9}
{"bond": "C-C", "radicals_formed": "[CH3] (methyl radical) + [CH2]Oc1cc(CN)oc1S(=O)(=O)Nc1nc(S(N)(=O)=O)n[nH]1", "bond_dissociation_enthalpy_kcal_per_mol": 91.6}
{"bond": "C-S", "radicals_formed": "CCOc1cc(CN)oc1S(=O)(=O)Nc1n[c]n[nH]1 + N[S](=O)=O", "bond_dissociation_enthalpy_kcal_per_mol": 86.2}
{"bond": "N-S", "radicals_formed": "CCOc1cc(CN)oc1S(=O)(=O)Nc1nc([S](=O)=O)n[nH]1 + [NH2] (amino radical)", "bond_dissociation_enthalpy_kcal_per_mol": 79.0}
{"bond": "C-H", "radicals_formed": "CCOc1cc([CH]N)oc1S(=O)(=O)Nc1nc(S(N)(=O)=O)n[nH]1 + [H] (hydrogen atom)", "bond_dissociation_enthalpy_kcal_per_mol": 76.6}
{"bond": "C-N", "radicals_formed": "[CH2]c1cc(OCC)c(S(=O)(=O)Nc2nc(S(N)(=O)=O)n[nH]2)o1 + [NH2] (amino radical)", "bond_dissociation_enthalpy_kcal_per_mol": 70.6}
{"bond": "N-S", "radicals_formed": "CCOc1cc(CN)oc1[S](=O)=O + [NH]c1nc(S(N)(=O)=O)n[nH]1", "bond_dissociation_enthalpy_kcal_per_mol": 66.4}
{"bond": "C-O", "radicals_formed": "[CH2]C (ethyl radical) + NCc1cc([O])c(S(=O)(=O)Nc2nc(S(N)(=O)=O)n[nH]2)o1", "bond_dissociation_enthalpy_kcal_per_mol": 66.1}

NCCC(=O)C(=O)Cc1ccc(N)cc1:

{"bond": "C-H", "radicals_formed": "NCCC(=O)C(=O)Cc1c[c]c(N)cc1 + [H] (hydrogen atom)", "bond_dissociation_enthalpy_kcal_per_mol": 113.5}
{"bond": "C-H", "radicals_formed": "NCCC(=O)C(=O)Cc1[c]cc(N)cc1 + [H] (hydrogen atom)", "bond_dissociation_enthalpy_kcal_per_mol": 112.9}
{"bond": "C-N", "radicals_formed": "NCCC(=O)C(=O)Cc1cc[c]cc1 + [NH2] (amino radical)", "bond_dissociation_enthalpy_kcal_per_mol": 104.8}
{"bond": "N-H", "radicals_formed": "[NH]CCC(=O)C(=O)Cc1ccc(N)cc1 + [H] (hydrogen atom)", "bond_dissociation_enthalpy_kcal_per_mol": 100.8}
{"bond": "C-C", "radicals_formed": "[CH2]C(=O)C(=O)CCN + Nc1cc[c]cc1", "bond_dissociation_enthalpy_kcal_per_mol": 97.4}
{"bond": "C-H", "radicals_formed": "NC[CH]C(=O)C(=O)Cc1ccc(N)cc1 + [H] (hydrogen atom)", "bond_dissociation_enthalpy_kcal_per_mol": 93.3}
{"bond": "N-H", "radicals_formed": "[NH]c1ccc(CC(=O)C(=O)CCN)cc1 + [H] (hydrogen atom)", "bond_dissociation_enthalpy_kcal_per_mol": 91.4}
{"bond": "C-H", "radicals_formed": "N[CH]CC(=O)C(=O)Cc1ccc(N)cc1 + [H] (hydrogen atom)", "bond_dissociation_enthalpy_kcal_per_mol": 87.9}
{"bond": "C-N", "radicals_formed": "[NH2] (amino radical) + [CH2]CC(=O)C(=O)Cc1ccc(N)cc1", "bond_dissociation_enthalpy_kcal_per_mol": 87.1}
{"bond": "C-C", "radicals_formed": "[CH2]CN + Nc1ccc(CC(=O)[C]=O)cc1", "bond_dissociation_enthalpy_kcal_per_mol": 85.2}
{"bond": "C-H", "radicals_formed": "NCCC(=O)C(=O)[CH]c1ccc(N)cc1 + [H] (hydrogen atom)", "bond_dissociation_enthalpy_kcal_per_mol": 80.9}
{"bond": "C-C", "radicals_formed": "[CH2]N + [CH2]C(=O)C(=O)Cc1ccc(N)cc1", "bond_dissociation_enthalpy_kcal_per_mol": 77.1}
{"bond": "C-C", "radicals_formed": "NCC[C]=O + Nc1ccc(C[C]=O)cc1", "bond_dissociation_enthalpy_kcal_per_mol": 75.1}
{"bond": "C-C", "radicals_formed": "NCCC(=O)[C]=O + [CH2]c1ccc(N)cc1", "bond_dissociation_enthalpy_kcal_per_mol": 71.7}

COc1ccc(-c2cccc(CN)c2)cc1:

{"bond": "C-C", "radicals_formed": "COc1cc[c]cc1 + NCc1c[c]ccc1", "bond_dissociation_enthalpy_kcal_per_mol": 118.9}
{"bond": "C-H", "radicals_formed": "COc1ccc(-c2cc[c]c(CN)c2)cc1 + [H] (hydrogen atom)", "bond_dissociation_enthalpy_kcal_per_mol": 112.8}
{"bond": "C-H", "radicals_formed": "COc1ccc(-c2[c]ccc(CN)c2)cc1 + [H] (hydrogen atom)", "bond_dissociation_enthalpy_kcal_per_mol": 112.7}
{"bond": "C-H", "radicals_formed": "COc1[c]cc(-c2cccc(CN)c2)cc1 + [H] (hydrogen atom)", "bond_dissociation_enthalpy_kcal_per_mol": 112.5}
{"bond": "C-H", "radicals_formed": "COc1ccc(-c2c[c]cc(CN)c2)cc1 + [H] (hydrogen atom)", "bond_dissociation_enthalpy_kcal_per_mol": 112.4}
{"bond": "C-H", "radicals_formed": "COc1c[c]c(-c2cccc(CN)c2)cc1 + [H] (hydrogen atom)", "bond_dissociation_enthalpy_kcal_per_mol": 112.2}
{"bond": "C-H", "radicals_formed": "COc1ccc(-c2[c]c(CN)ccc2)cc1 + [H] (hydrogen atom)", "bond_dissociation_enthalpy_kcal_per_mol": 112.2}
{"bond": "C-O", "radicals_formed": "C[O] (methoxy radical) + NCc1cccc(-c2cc[c]cc2)c1", "bond_dissociation_enthalpy_kcal_per_mol": 102.0}
{"bond": "N-H", "radicals_formed": "COc1ccc(-c2cccc(C[NH])c2)cc1 + [H] (hydrogen atom)", "bond_dissociation_enthalpy_kcal_per_mol": 100.4}
{"bond": "C-H", "radicals_formed": "[CH2]Oc1ccc(-c2cccc(CN)c2)cc1 + [H] (hydrogen atom)", "bond_dissociation_enthalpy_kcal_per_mol": 97.4}
{"bond": "C-C", "radicals_formed": "COc1ccc(-c2c[c]ccc2)cc1 + [CH2]N", "bond_dissociation_enthalpy_kcal_per_mol": 95.1}
{"bond": "C-H", "radicals_formed": "COc1ccc(-c2cccc([CH]N)c2)cc1 + [H] (hydrogen atom)", "bond_dissociation_enthalpy_kcal_per_mol": 80.2}
{"bond": "C-N", "radicals_formed": "[CH2]c1cccc(-c2ccc(OC)cc2)c1 + [NH2] (amino radical)", "bond_dissociation_enthalpy_kcal_per_mol": 73.2}
{"bond": "C-O", "radicals_formed": "[CH3] (methyl radical) + NCc1cccc(-c2ccc([O])cc2)c1", "bond_dissociation_enthalpy_kcal_per_mol": 62.6}

O=NC(CF)CC(=O)O:

{"bond": "O-H", "radicals_formed": "[O]C(=O)CC(CF)N=O + [H] (hydrogen atom)", "bond_dissociation_enthalpy_kcal_per_mol": 109.1}
{"bond": "C-O", "radicals_formed": "O=[C]CC(CF)N=O + [OH] (hydroxyl radical)", "bond_dissociation_enthalpy_kcal_per_mol": 108.7}
{"bond": "C-H", "radicals_formed": "O=NC([CH]F)CC(=O)O + [H] (hydrogen atom)", "bond_dissociation_enthalpy_kcal_per_mol": 97.7}
{"bond": "C-H", "radicals_formed": "O=NC([CH]C(=O)O)CF + [H] (hydrogen atom)", "bond_dissociation_enthalpy_kcal_per_mol": 94.8}
{"bond": "C-H", "radicals_formed": "O=N[C](CF)CC(=O)O + [H] (hydrogen atom)", "bond_dissociation_enthalpy_kcal_per_mol": 68.9}
{"bond": "C-C", "radicals_formed": "O=N[CH]CC(=O)O + [CH2]F", "bond_dissociation_enthalpy_kcal_per_mol": 59.9}
{"bond": "C-C", "radicals_formed": "O=N[CH]CF + [CH2]C(=O)O", "bond_dissociation_enthalpy_kcal_per_mol": 55.9}
{"bond": "C-N", "radicals_formed": "[N]=O + O=C(O)C[CH]CF", "bond_dissociation_enthalpy_kcal_per_mol": 37.9}